## Computed bond lengths and angles (isolated molecules, atoms numbered as in the SMILES, hydrogens last)

### CS(=O)(=O)CC(=O)/C=C/c1ccc(Cl)cc1

| bond | length (Å) |
| --- | --- |
| C1-S2 | 1.762 |
| S2=O3 | 1.435 |
| S2=O4 | 1.432 |
| S2-C5 | 1.786 |
| C5-C6 | 1.520 |
| C6=O7 | 1.219 |
| C6-C8 | 1.465 |
| C8=C9 | 1.344 |
| C9-C10 | 1.461 |
| C10:C11 | 1.398 |
| C11:C12 | 1.388 |
| C12:C13 | 1.387 |
| C13-Cl14 | 1.728 |
| C13:C15 | 1.392 |
| C15:C16 | 1.385 |
| C16:C10 | 1.400 |

| angle | value (degrees) |
| --- | --- |
| C1-S2-O3 | 108.5 |
| C1-S2-O4 | 108.6 |
| C1-S2-C5 | 104.1 |
| O3-S2-O4 | 119.9 |
| O3-S2-C5 | 107.9 |
| O4-S2-C5 | 106.7 |
| S2-C5-C6 | 113.4 |
| C5-C6-O7 | 118.5 |
| C5-C6-C8 | 120.6 |
| O7-C6-C8 | 120.9 |
| C6-C8-C9 | 124.1 |
| C8-C9-C10 | 125.8 |
| C9-C10-C11 | 118.6 |
| C9-C10-C16 | 122.8 |

### CS(=O)(=O)CC(=O)/C=C\c1ccc(Cl)cc1

| bond | length (Å) |
| --- | --- |
| C1-S2 | 1.761 |
| S2=O3 | 1.434 |
| S2=O4 | 1.433 |
| S2-C5 | 1.790 |
| C5-C6 | 1.520 |
| C6=O7 | 1.216 |
| C6-C8 | 1.481 |
| C8=C9 | 1.345 |
| C9-C10 | 1.465 |
| C10:C11 | 1.397 |
| C11:C12 | 1.389 |
| C12:C13 | 1.388 |
| C13-Cl14 | 1.728 |
| C13:C15 | 1.391 |
| C15:C16 | 1.386 |
| C16:C10 | 1.400 |

| angle | value (degrees) |
| --- | --- |
| C1-S2-O3 | 108.4 |
| C1-S2-O4 | 108.4 |
| C1-S2-C5 | 105.1 |
| O3-S2-O4 | 119.8 |
| O3-S2-C5 | 108.4 |
| O4-S2-C5 | 105.7 |
| S2-C5-C6 | 115.2 |
| C5-C6-O7 | 120.0 |
| C5-C6-C8 | 119.7 |
| O7-C6-C8 | 119.8 |
| C6-C8-C9 | 129.7 |
| C8-C9-C10 | 128.7 |
| C9-C10-C11 | 121.9 |
| C9-C10-C16 | 119.3 |

### CCCc1cccc([C@@H]2CO2)c1

| bond | length (Å) |
| --- | --- |
| C1-C2 | 1.522 |
| C2-C3 | 1.532 |
| C3-C4 | 1.504 |
| C4:C5 | 1.397 |
| C5:C6 | 1.388 |
| C6:C7 | 1.391 |
| C7:C8 | 1.391 |
| C8-C9 | 1.484 |
| C9-C10 | 1.467 |
| C10-O11 | 1.427 |
| C8:C12 | 1.394 |
| C12:C4 | 1.392 |
| O11-C9 | 1.429 |

| angle | value (degrees) |
| --- | --- |
| C1-C2-C3 | 113.0 |
| C2-C3-C4 | 112.7 |
| C3-C4-C5 | 120.2 |
| C3-C4-C12 | 121.2 |
| C5-C4-C12 | 118.6 |
| C4-C5-C6 | 120.7 |
| C5-C6-C7 | 120.1 |
| C6-C7-C8 | 119.9 |
| C7-C8-C9 | 119.8 |
| C7-C8-C12 | 119.6 |
| C9-C8-C12 | 120.6 |
| C8-C9-C10 | 121.4 |
| C8-C9-O11 | 117.1 |
| C10-C9-O11 | 59.0 |

### S[C@@H]1C[C@@H]1c1ccc(Cl)cc1

| bond | length (Å) |
| --- | --- |
| S1-C2 | 1.777 |
| C2-C3 | 1.505 |
| C3-C4 | 1.497 |
| C4-C5 | 1.487 |
| C5:C6 | 1.392 |
| C6:C7 | 1.391 |
| C7:C8 | 1.386 |
| C8-Cl9 | 1.732 |
| C8:C10 | 1.389 |
| C10:C11 | 1.388 |
| C4-C2 | 1.518 |
| C11:C5 | 1.397 |

| angle | value (degrees) |
| --- | --- |
| S1-C2-C3 | 116.8 |
| S1-C2-C4 | 120.8 |
| C3-C2-C4 | 59.4 |
| C2-C3-C4 | 60.7 |
| C3-C4-C5 | 122.6 |
| C3-C4-C2 | 59.9 |
| C5-C4-C2 | 120.9 |
| C4-C5-C6 | 122.6 |
| C4-C5-C11 | 119.0 |
| C6-C5-C11 | 118.5 |
| C5-C6-C7 | 121.1 |
| C6-C7-C8 | 119.2 |
| C7-C8-Cl9 | 119.6 |
| C7-C8-C10 | 121.0 |

### O=C(O)[C@@H]1C=C(Oc2ccccc2)C1

| bond | length (Å) |
| --- | --- |
| O1=C2 | 1.203 |
| C2-O3 | 1.351 |
| C2-C4 | 1.501 |
| C4-C5 | 1.528 |
| C5=C6 | 1.341 |
| C6-O7 | 1.345 |
| O7-C8 | 1.389 |
| C8:C9 | 1.386 |
| C9:C10 | 1.391 |
| C10:C11 | 1.390 |
| C11:C12 | 1.392 |
| C12:C13 | 1.390 |
| C6-C14 | 1.498 |
| C14-C4 | 1.558 |
| C13:C8 | 1.388 |

| angle | value (degrees) |
| --- | --- |
| O1-C2-O3 | 122.4 |
| O1-C2-C4 | 126.4 |
| O3-C2-C4 | 111.1 |
| C2-C4-C5 | 113.2 |
| C2-C4-C14 | 115.0 |
| C5-C4-C14 | 87.1 |
| C4-C5-C6 | 91.5 |
| C5-C6-O7 | 136.9 |
| C5-C6-C14 | 96.8 |
| O7-C6-C14 | 126.3 |
| C6-O7-C8 | 115.6 |
| O7-C8-C9 | 117.8 |
| O7-C8-C13 | 120.6 |
| C9-C8-C13 | 121.5 |

### C[Si](C)(C)CC(=O)OCCCl

| bond | length (Å) |
| --- | --- |
| C1-Si2 | 1.862 |
| Si2-C3 | 1.864 |
| Si2-C4 | 1.866 |
| Si2-C5 | 1.903 |
| C5-C6 | 1.485 |
| C6=O7 | 1.207 |
| C6-O8 | 1.356 |
| O8-C9 | 1.428 |
| C9-C10 | 1.509 |
| C10-Cl11 | 1.786 |

| angle | value (degrees) |
| --- | --- |
| C1-Si2-C3 | 110.7 |
| C1-Si2-C4 | 110.8 |
| C1-Si2-C5 | 109.1 |
| C3-Si2-C4 | 110.8 |
| C3-Si2-C5 | 108.6 |
| C4-Si2-C5 | 106.8 |
| Si2-C5-C6 | 111.5 |
| C5-C6-O7 | 126.0 |
| C5-C6-O8 | 111.3 |
| O7-C6-O8 | 122.7 |
| C6-O8-C9 | 115.3 |
| O8-C9-C10 | 112.4 |
| C9-C10-Cl11 | 111.4 |